## Heats of reaction, computed (gas phase, 298.15 K, ±0.7 kcal/mol)

reaction: type; reaction enthalpy (kcal/mol)
O=C1OCC(B(O)O)C1O → O=C1OCC(B(O)O)C1=O + hydrogen ([H][H]): loss of hydrogen from the alcohol; 20.6
O=C1OCC(B(O)O)C1O → O=C1C=C(B(O)O)CO1 + water (O): loss of water; 4.8
O=C1OCC(Br)C1c1ccco1 + chlorine (ClCl) → O=C1OCC(Cl)(Br)C1c1ccco1 + hydrogen chloride (Cl): chlorination of a saturated carbon; -25.0
O=C1OCC(Br)C1c1ccco1 → O=C1OCC=C1c1ccco1 + hydrogen bromide (Br): loss of hydrogen bromide; 5.4
O=C1OCC(C(F)(F)F)C1Oc1ccccc1 + chlorine (ClCl) → O=C1OCC(C(F)(F)F)C1Oc1ccc(Cl)cc1 + hydrogen chloride (Cl): chlorination of the aromatic ring; -28.4
O=C1OCC(C(F)(F)F)C1Oc1ccccc1 + chlorine (ClCl) → O=C1OC(Cl)C(C(F)(F)F)C1Oc1ccccc1 + hydrogen chloride (Cl): chlorination of a saturated carbon; -27.5
O=C1OCC(C(F)F)C1C(F)F + chlorine (ClCl) → O=C1OC(Cl)C(C(F)F)C1C(F)F + hydrogen chloride (Cl): chlorination of a saturated carbon; -27.3
O=C1OCC(C(F)F)C1C(F)F + methane (C) → CC1COC(=O)C1C(F)F + FCF: exchange of groups with methane; 6.8
O=C1OCC(C2CO2)C1CF + chlorine (ClCl) → O=C1OCC(Cl)(C2CO2)C1CF + hydrogen chloride (Cl): chlorination of a saturated carbon; -27.8
O=C1OCC(C2CO2)C1CF + water (O) → O=C1OCC(C(O)CO)C1CF: opening of the epoxide with water; -23.0
O=C1OCC(C2CO2)C1c1ccccc1 + water (O) → O=C1OCC(C(O)CO)C1c1ccccc1: opening of the epoxide with water; -22.6
O=C1OCC(C2CO2)C1c1ccccc1 + chlorine (ClCl) → O=C1OCC(C2CO2)C1c1ccc(Cl)cc1 + hydrogen chloride (Cl): chlorination of the aromatic ring; -29.1
O=C1OCC(CF)C1Br + ammonia (N) → NC1C(=O)OCC1CF + hydrogen bromide (Br): exchange of bromine for amino; -0.4
O=C1OCC(CF)C1Br + hydrogen chloride (Cl) → O=C1OCC(CF)C1Cl + hydrogen bromide (Br): exchange of bromine for chlorine; 2.1
O=C1OCC(Cc2ccccc2)C1S + nitric acid (O[N+](=O)[O-]) → O=C1OCC(Cc2ccccc2[N+](=O)[O-])C1S + water (O): nitration of the aromatic ring with nitric acid; -28.2
O=C1OCC(Cc2ccccc2)C1S + chlorine (ClCl) → O=C1OCC(Cl)(Cc2ccccc2)C1S + hydrogen chloride (Cl): chlorination of a saturated carbon; -29.6